**Geometry and vibrations of COC(=O)O[C@@](C[C@H](C)O)(OC(F)(F)F)[C@@]1(NCSC)CCO1, C12H20F3NO6S (calculated, gas phase, Å, at the energy minimum)**

43
COC(=O)O[C@@](C[C@H](C)O)(OC(F)(F)F)[C@@]1(NCSC)CCO1
O 0.3520 1.7723 -1.8675
C 0.5365 -2.3376 2.8048
C 0.4366 2.7064 0.0482
H -0.3864 3.3147 0.4105
C -2.3383 1.9302 -1.0503
H -0.6793 -4.3754 -1.3606
H 1.5326 -2.2158 0.9126
N -1.4111 1.0459 -0.3662
H 0.4290 3.8727 -1.8597
C 0.8997 3.0177 -1.3758
H -0.3805 -2.7425 2.3768
H -4.8849 1.8511 1.6296
C 0.8335 0.1500 -0.1129
O 2.5279 -1.0493 2.2928
H 0.2806 -1.6894 3.6426
H 1.9789 3.0528 -1.5126
H -1.6279 0.0776 -0.5701
F 3.3466 -1.2284 -0.5676
C 3.1805 0.0719 -0.8102
O -1.1020 -1.9251 -0.5160
O 2.1780 0.6345 -0.1099
C 1.3097 -1.5565 1.7581
C -3.9263 2.0803 1.1710
C -0.5710 -3.8041 -2.2783
C -0.0332 1.3584 -0.5328
H 1.1355 -3.1662 3.1826
H 1.2135 2.6445 0.8023
H -1.5441 -3.4429 -2.5986
H 3.1121 -1.7898 2.4668
H -3.1416 1.5131 1.6645
H -0.1079 -4.4033 -3.0526
S -4.0373 1.6032 -0.5612
C 0.5050 -0.3546 1.2826
F 3.0539 0.2191 -2.1243
H -2.0918 2.9653 -0.8151
O 0.7969 -0.8370 -1.1427
O 0.3240 -2.7020 -2.0729
H -0.5558 -0.5727 1.3275
C -0.0928 -1.8310 -1.1678
F 4.2901 0.6986 -0.4390
H -3.7327 3.1475 1.2635
H -2.3141 1.8224 -2.1365
H 0.7055 0.4735 1.9643

Vibrational wavenumbers, cm⁻¹: 20, 34, 41, 51, 58, 63, 66, 80, 82, 87, 110, 115, 137, 142, 160, 166, 186, 206, 218, 233, 250, 260, 262, 267, 288, 302, 312, 323, 355, 370, 379, 444, 447, 473, 481, 518, 577, 616, 626, 658, 695, 732, 745, 760, 770, 794, 806, 810, 828, 863, 875, 900, 908, 941, 966, 979, 980, 990, 997, 1019, 1023, 1036, 1072, 1100, 1111, 1137, 1141, 1170, 1173, 1190, 1204, 1210, 1215, 1222, 1234, 1244, 1256, 1262, 1275, 1292, 1311, 1325, 1333, 1346, 1353, 1354, 1359, 1398, 1413, 1448, 1462, 1472, 1486, 1487, 1495, 1500, 1501, 1504, 1508, 1509, 1534, 1540, 1790, 3014, 3034, 3039, 3044, 3057, 3070, 3076, 3092, 3107, 3113, 3114, 3122, 3133, 3151, 3154, 3170, 3171, 3189, 3519, 3843
Zero-point energy: 211.6 kcal/mol
Entropy at 298.15 K (vibrations below 60 cm^-1 counted as 60): 718.1 J/(mol K)
Rotational constants (GHz): 0.300, 0.182, 0.161